Geometry (calculated, isolated molecules, Å, at the energy minimum):

43
C11H23F2NO3S2Si
H -2.5508 3.0462 0.9291
H 3.0725 2.7738 0.0952
C -4.7521 -1.5629 -1.8812
Si 2.1412 -0.1994 0.2585
H 2.9837 -2.5166 0.5552
F 4.5986 1.6085 -0.4435
C -2.5922 -0.8157 -0.3240
C -1.5888 -1.7119 -1.0350
H -1.5469 3.0438 2.2967
C 3.0750 -1.7471 -0.2128
H 3.8989 0.4429 1.8465
H -2.8095 0.1546 1.6071
H 0.5301 0.4840 2.5869
O 0.5521 2.3813 1.0171
C 2.8137 0.3556 1.9157
S -4.2318 -1.5708 -0.1574
C -2.1101 -0.4981 1.0870
H -1.5344 -2.6657 -0.5027
F 3.5996 2.9935 -1.8051
S -0.7165 1.8509 0.5994
H 1.4633 1.5638 -1.3730
N -1.8943 2.5350 1.4989
H -2.0416 -1.4269 1.6602
H 0.3396 -1.6545 0.9023
O -0.3765 0.1652 2.5138
H -5.7840 -1.9040 -1.8985
C 0.3063 -0.7124 0.3351
C 2.4044 1.0827 -1.1075
C 3.3799 2.1598 -0.7490
C -0.7114 0.1074 1.1474
H 2.7314 -2.1695 -1.1572
H 2.7838 0.5805 -2.0007
H 4.1345 -1.5098 -0.3250
C -0.2113 -1.0558 -1.0743
H 2.4277 1.3225 2.2371
H 2.5994 -0.3902 2.6850
H -2.7184 0.1100 -0.8882
H -4.1505 -2.2364 -2.4865
H 0.4949 -1.7336 -1.5565
H -1.9240 -1.9244 -2.0508
H -0.2559 -0.1545 -1.6868
H -4.7065 -0.5545 -2.2885
O -1.1232 1.9528 -0.7699
SMILES: CS[C@@H]1CC[C@@H]([Si](C)(C)CC(F)F)[C@@](O)(S(N)(=O)=O)C1

30
C10H11F3N2O3S
H -1.3763 1.5766 -3.0531
S -1.0739 2.0067 -0.1579
C -0.0670 -0.4764 -1.1825
N 1.4456 -2.3806 -1.0591
C -2.7443 1.4224 -0.5018
C 1.0313 -0.0190 2.7123
F 2.5266 1.7544 2.9902
H 0.8196 -2.7716 -0.3811
C -0.0523 1.0735 -1.3025
H 2.3594 -2.7852 -1.1570
H -3.0037 1.5454 -1.5508
O -0.7005 -1.0453 -0.0276
C 1.2994 -1.0949 -1.4621
H -3.3999 2.0559 0.0914
H 0.2500 0.9820 -3.4590
H -0.6875 -1.3140 -3.1667
F 1.9657 0.6160 4.7355
H -0.5742 -0.4170 4.2188
C -0.5702 0.9140 -2.7502
F 3.2923 -0.2338 3.2602
C -0.9526 -0.5519 -2.4388
N 1.0373 -0.2209 1.3375
O 2.1261 -0.4951 -2.1179
H 0.9432 1.4974 -1.2016
O -0.9345 -0.8326 2.1952
C -0.1464 -0.6794 1.1195
C -0.1521 -0.3907 3.2340
C 2.2132 0.5338 3.4229
H -1.9964 -0.6575 -2.1525
H -2.8780 0.3880 -0.1955
SMILES: CS[C@@H]1CC[C@@]1(Oc1nc(C(F)(F)F)co1)C(N)=O

30
C10H11F3N2O3S
F -0.8098 -3.9073 -0.7691
H 2.8994 -3.0019 -1.9483
H -1.5190 2.6673 -1.8194
O 2.6499 -1.2045 -0.8999
H 0.4127 3.3594 1.1736
C -2.5830 -0.3501 0.5941
C -0.1326 -3.3782 -1.7942
C 1.5429 -0.6073 -0.4341
H -2.2535 -1.3230 0.9488
H -0.1115 2.1900 3.2796
C 0.8450 -2.3600 -1.3373
N -1.1180 2.4402 -0.9263
N 0.4317 -1.2312 -0.6400
O 0.6730 1.5266 -1.9684
C 0.0394 1.7378 -0.9546
H -0.0232 -0.3572 1.7177
H -3.6695 -0.3052 0.6054
C 0.5150 1.6594 2.5665
C -0.2316 0.7032 1.6030
C 1.0133 2.4715 1.3549
H 2.0690 2.7209 1.3022
S -2.0056 0.9418 1.7119
H -1.7179 2.3821 -0.1163
F -1.0357 -2.8625 -2.6306
O 1.7592 0.5273 0.2021
C 0.5907 1.3281 0.4151
H 1.3135 1.1515 3.1002
C 2.1810 -2.3501 -1.4924
F 0.4892 -4.3767 -2.4286
H -2.2141 -0.1919 -0.4155
SMILES: CS[C@@H]1CC[C@]1(Oc1nc(C(F)(F)F)co1)C(N)=O

27
C8H14F3PS
H 0.7039 0.3730 1.9185
H -2.6561 -0.6458 0.6442
P -0.1008 1.5439 -0.4245
H 2.0051 0.9178 -1.4895
F 0.6350 -1.5131 -1.3984
H -1.2233 -1.9825 2.1623
H 3.8248 -1.5659 1.0105
C -0.5524 -1.2779 -0.8272
H 0.6571 0.6832 -2.6211
H -1.1597 -0.5507 3.2113
C -0.4975 -0.1694 0.1944
C 1.0546 1.3200 -1.8333
C -1.7841 -0.1617 1.0764
H -1.8102 1.3110 -2.2013
C 2.9481 -0.9365 0.8796
H -2.0461 0.8537 1.3700
C 0.2950 -0.5511 1.5081
S 1.5539 -1.8190 1.5985
C -1.6170 1.9793 -1.3659
H 3.1109 0.0093 1.3935
C -1.0341 -0.9121 2.1945
F -1.4102 -0.9923 -1.8241
H 1.2422 2.3135 -2.2415
H -2.4809 1.9887 -0.7034
H 2.7922 -0.7669 -0.1829
F -0.9697 -2.4411 -0.3047
H -1.4806 2.9926 -1.7440
SMILES: CS[C@@H]1CC[C@]1(P(C)C)C(F)(F)F

24
C8H11N3OS
H 0.2254 -1.9915 4.7807
C -0.5950 0.0710 0.4121
C -0.8261 0.7685 -0.8769
H -1.5335 0.1997 -1.4744
N -1.0218 -1.1213 0.5862
H 0.7138 3.4015 -1.5428
C 0.5162 1.1560 -1.5792
O -0.6422 -3.1784 3.3396
N -0.1720 -1.0671 2.9050
H 0.3577 1.2110 -2.6567
C -0.1442 -2.0205 3.7700
C 0.4257 2.5505 -0.9321
H 2.3460 -2.0292 -1.9088
H 0.9778 2.5818 0.0065
C -1.0785 2.2903 -0.6989
H 0.6318 -1.7479 -1.5525
S 2.0010 0.2113 -1.2359
H -1.5019 2.6077 0.2517
H 1.3377 -1.1772 -3.0900
C -0.7493 -1.7008 1.8192
N -1.0530 -2.9569 2.0209
H -0.0448 0.5967 1.1943
C 1.5192 -1.3339 -2.0285
H -1.6901 2.6789 -1.5097
SMILES: CS[C@@H]1CC[C@@H]1/C=N/c1ncon1

44
C13H25BO4S
C 0.9802 0.3039 -0.9592
O 3.1892 2.2366 -1.2057
C 1.3614 -3.2561 -0.9051
H 2.6746 -3.4845 -2.5575
H -3.5980 -0.3787 1.6751
H 1.5838 -1.2747 -2.9558
H 3.3257 -1.2072 -2.9219
B 3.4218 0.9191 -1.5017
C -2.6855 1.3801 0.7912
O 4.6378 0.6141 -2.0393
H -4.6637 1.3230 3.1444
H 1.5350 -4.2856 -0.5841
H 3.4375 -2.8496 -1.1115
H 2.3145 2.3877 -0.8473
H 0.7055 0.9803 -1.7786
H -4.9495 2.3813 1.7496
H -0.2360 -1.2640 -1.7692
C -1.4890 0.0034 -0.6663
C 2.3935 -0.2468 -1.2183
C -3.9142 0.5281 1.1623
H -2.3061 -0.7268 -0.6231
C -2.8089 2.1190 2.1399
H -4.6305 0.2896 0.3804
C 2.4498 -1.3590 -2.2916
H 0.1212 1.4574 2.2419
O -1.4614 0.7595 0.5300
C -0.2431 1.9260 3.1509
C 2.5412 -2.7790 -1.7326
H 0.0324 -1.1797 1.2639
H 0.9877 0.9087 -0.0467
S -1.9204 1.3812 3.5162
O 1.1998 -2.4672 0.2646
H -2.6266 3.1924 2.1238
C 0.0106 -1.7080 0.3118
H -2.9385 2.0749 -0.0210
H -1.6747 0.6667 -1.5209
H 2.7434 -0.6957 -0.2824
H -0.8608 -2.3769 0.3221
C -0.1571 -0.7091 -0.8303
H 5.1902 1.3942 -2.1242
H 0.3756 1.6279 3.9941
H -0.2099 3.0102 3.0555
C -4.2813 1.6362 2.1761
H 0.4426 -3.2531 -1.4994
SMILES: CS[C@@H]1CC[C@@H]1OC[C@@H]1COCCC[C@@H](B(O)O)C1